A distorted molecule, calculated positions (bohr), displacements from the relaxed shape (bohr), forces (hartree/bohr, ±0.00018) and work on the way back, half of force times distance (hartree). Atoms in the order of the SMILES, hydrogens last

**C=C[C@H](Br)S/C=C\SC**

18
positions, displacements, forces, work
C 3.733 -2.285 -6.118 -0.037 -0.023 -0.005 0.0111 -0.0183 -0.0046 0.0000
C 4.114 -2.625 -3.631 0.013 -0.012 0.013 -0.0025 -0.0017 -0.0172 0.0001
C 3.382 -0.663 -1.767 -0.048 -0.002 -0.027 0.0118 0.0048 0.0036 0.0003
Br 6.553 0.416 0.027 -0.004 -0.007 0.032 -0.0030 0.0007 -0.0035 0.0001
S 1.185 -1.927 0.412 0.043 0.013 -0.002 -0.0092 -0.0097 0.0042 0.0003
C 0.604 0.645 2.400 0.009 -0.046 0.064 -0.0111 -0.0102 -0.0168 0.0004
C -1.727 1.263 3.125 -0.006 -0.033 -0.035 -0.0119 0.0103 0.0156 0.0004
S -4.530 -0.297 2.342 -0.057 0.012 0.019 0.0156 -0.0136 -0.0098 0.0006
C -6.709 1.792 3.721 0.058 0.000 0.011 -0.0304 -0.0044 0.0102 0.0008
H 2.975 -0.540 -6.852 -0.032 -0.028 -0.009 -0.0020 0.0009 -0.0004 0.0000
H 4.277 -3.771 -7.522 0.019 -0.055 -0.062 -0.0065 0.0165 0.0166 0.0010
H 4.955 -4.377 -2.953 0.082 -0.014 -0.042 -0.0032 0.0053 0.0024 0.0002
H 2.689 1.067 -2.641 -0.027 0.013 -0.032 0.0015 -0.0027 0.0004 0.0000
H 2.213 1.682 2.936 -0.028 -0.042 -0.037 0.0161 0.0123 0.0097 0.0007
H -2.033 2.816 4.476 -0.086 -0.023 -0.009 0.0055 -0.0069 -0.0073 0.0001
H -8.630 0.999 3.346 -0.015 0.009 0.044 0.0160 0.0049 0.0037 0.0000
H -6.650 3.617 2.847 -0.005 -0.047 -0.026 0.0019 0.0110 -0.0029 0.0002
H -6.471 1.934 5.769 0.048 0.034 0.023 0.0003 0.0006 -0.0038 0.0000

Sum of the work: 0.0053 hartree. Energy above the relaxed shape: 0.0053 hartree